Conformers of C[Si](C)(C)CNC(=O)C[C@H]1CO1, computed (gas phase, atoms numbered as in the SMILES, hydrogens last, from a machine-learned potential, ±0.4 kJ/mol):

conformer	shape	relative energy (kJ/mol)
1	C1-Si2-C5-N6 179°; Si2-C5-N6-C7 96°; C5-N6-C7-O8 8°; N6-C7-C9-C10 61°; C7-C9-C10-C11 -142°; hydrogen bond N6-H···O12 2.19 Å	0.0
2	C1-Si2-C5-N6 -57°; Si2-C5-N6-C7 95°; C5-N6-C7-O8 6°; N6-C7-C9-C10 56°; C7-C9-C10-C11 -141°; hydrogen bond N6-H···O12 2.14 Å	0.1
3	C1-Si2-C5-N6 56°; Si2-C5-N6-C7 -95°; C5-N6-C7-O8 -4°; N6-C7-C9-C10 38°; C7-C9-C10-C11 -142°; hydrogen bond N6-H···O12 2.10 Å	1.6
4	C1-Si2-C5-N6 -174°; Si2-C5-N6-C7 -97°; C5-N6-C7-O8 -2°; N6-C7-C9-C10 -54°; C7-C9-C10-C11 -22°; hydrogen bond N6-H···O12 2.09 Å	2.3
5	C1-Si2-C5-N6 176°; Si2-C5-N6-C7 152°; C5-N6-C7-O8 -5°; N6-C7-C9-C10 -55°; C7-C9-C10-C11 -19°; hydrogen bond N6-H···O12 2.07 Å	4.5